# Heats of reaction (calculated, gas phase, 298.15 K, ±0.5 kcal/mol)

reaction,type,heat of reaction (kcal/mol),ΔG (kcal/mol),log10 K
COCCBC(C)=O + [H][H] (hydrogen) -> COCCBC(C)O,hydrogenation of the C=O bond,-14.0,-5.3,3.9